## Reaction enthalpies from bond strengths, calculated (gas phase, 298.15 K, bond dissociation enthalpies in kcal/mol, from a machine-learned potential, ±0.5 kcal/mol)

O=CN(CCO)CC(F)(F)F + hydrogen, [H][H] -> CC(F)(F)F + O=CNCCO
Broken: C-N in O=CN(CCO)CC(F)(F)F 93.4, H-H in hydrogen, [H][H] 104.1
Formed: C-H in CC(F)(F)F 106.1, N-H in O=CNCCO 109.2
ΔH = 197.5 - 215.3 = -17.8 kcal/mol

OCCCC(Cl)Cl + chlorine, ClCl -> OCCCC(Cl)(Cl)Cl + hydrogen chloride, Cl
Broken: C-H in OCCCC(Cl)Cl 95.2, Cl-Cl in chlorine, ClCl 57.8
Formed: C-Cl in OCCCC(Cl)(Cl)Cl 74.1, H-Cl in hydrogen chloride, Cl 103.0
ΔH = 153.0 - 177.1 = -24.1 kcal/mol

CSc1ccc(OC(C)=O)cc1 + ammonia, N -> CSc1ccc(N)cc1 + acetic acid, CC(=O)O
Broken: C-O in CSc1ccc(OC(C)=O)cc1 99.6, N-H in ammonia, N 107.2
Formed: C-N in CSc1ccc(N)cc1 104.3, O-H in acetic acid, CC(=O)O 109.3
ΔH = 206.8 - 213.6 = -6.8 kcal/mol